Computed conformers (gas phase, atoms numbered as in the SMILES, hydrogens last, ±0.4 kJ/mol)

**O=C(c1ccsc1)[C@@H]1C[C@H]2CCN[C@H]2O1**

conformer	shape	ΔE (kJ/mol)
1	O1-C2-C3-C4 -4°; O1-C2-C8-C9 -9°	0.00
2	O1-C2-C3-C4 4°; O1-C2-C8-C9 -94°	1.90
3	O1-C2-C3-C4 178°; O1-C2-C8-C9 -6°	2.57
4	O1-C2-C3-C4 -1°; O1-C2-C8-C9 96°	4.37
5	O1-C2-C3-C4 1°; O1-C2-C8-C9 -10°	4.46

**CO/C(CF)=N/CN**

conformer	shape	ΔE (kJ/mol)
1	C1-O2-C3-C4 177°; O2-C3-C4-F5 129°; C3-N6-C7-N8 99°; N6-C7-N8-H16 54°	0.00
2	C1-O2-C3-C4 177°; O2-C3-C4-F5 131°; C3-N6-C7-N8 -150°; N6-C7-N8-H16 -56°	1.31
3	C1-O2-C3-C4 180°; O2-C3-C4-F5 0°; C3-N6-C7-N8 180°; N6-C7-N8-H16 58°	7.08
4	C1-O2-C3-C4 -179°; O2-C3-C4-F5 105°; C3-N6-C7-N8 -82°; N6-C7-N8-H16 -174°	8.25
5	C1-O2-C3-C4 177°; O2-C3-C4-F5 134°; C3-N6-C7-N8 98°; N6-C7-N8-H16 161°	11.22

**CO/C(CF)=N\CN**

conformer	shape	ΔE (kJ/mol)
1	C1-O2-C3-C4 8°; O2-C3-C4-F5 63°; C3-N6-C7-N8 177°; N6-C7-N8-H16 57°	0.00
2	C1-O2-C3-C4 -1°; O2-C3-C4-F5 60°; C3-N6-C7-N8 178°; N6-C7-N8-H16 -60°	0.18
3	C1-O2-C3-C4 1°; O2-C3-C4-F5 -59°; C3-N6-C7-N8 -167°; N6-C7-N8-H16 -171°	9.56
4	C1-O2-C3-C4 -3°; O2-C3-C4-F5 60°; C3-N6-C7-N8 -171°; N6-C7-N8-H16 -56°	10.44
5	C1-O2-C3-C4 0°; O2-C3-C4-F5 179°; C3-N6-C7-N8 -180°; N6-C7-N8-H16 -58°	13.49

**C#CC[C@@](N)(Cl)C#N**

conformer	shape	ΔE (kJ/mol)
1	C2-C3-C4-N5 -56°; C3-C4-N5-H12 179°	0.00
2	C2-C3-C4-N5 177°; C3-C4-N5-H12 -178°	7.47
3	C2-C3-C4-N5 62°; C3-C4-N5-H12 -180°	7.63
4	C2-C3-C4-N5 179°; C3-C4-N5-H12 177°	16.94
5	C2-C3-C4-N5 58°; C3-C4-N5-H12 57°	17.92

**COC(=O)/C=C/C=C/NC(C)=O**

conformer	shape	ΔE (kJ/mol)
1	C1-O2-C3-O4 0°; O2-C3-C5-C6 180°; C5-C6-C7-C8 180°; C7-C8-N9-C10 180°; C8-N9-C10-C11 178°	0.00
2	C1-O2-C3-O4 0°; O2-C3-C5-C6 0°; C5-C6-C7-C8 -180°; C7-C8-N9-C10 180°; C8-N9-C10-C11 -178°	2.18
3	C1-O2-C3-O4 0°; O2-C3-C5-C6 -180°; C5-C6-C7-C8 -180°; C7-C8-N9-C10 180°; C8-N9-C10-C11 0°	4.40
4	C1-O2-C3-O4 0°; O2-C3-C5-C6 179°; C5-C6-C7-C8 180°; C7-C8-N9-C10 -1°; C8-N9-C10-C11 -177°	6.58
5	C1-O2-C3-O4 0°; O2-C3-C5-C6 0°; C5-C6-C7-C8 180°; C7-C8-N9-C10 -180°; C8-N9-C10-C11 0°	7.84

**CP(C)c1cccc2c([N+](=O)[O-])nc(F)cc12**

conformer	shape	ΔE (kJ/mol)
1	C1-P2-C4-C5 103°; C8-C9-N10-O11 -60°	0.00
2	C1-P2-C4-C5 -3°; C8-C9-N10-O11 120°	0.03
3	C1-P2-C4-C5 -127°; C8-C9-N10-O11 -90°	12.52